# Calculated conformers of NC/C=C/C=N\S (gas phase, atoms numbered as in the SMILES, hydrogens last, from a machine-learned potential, ±0.1 kcal/mol)

conformer	shape	energy above the lowest (kcal/mol)
1	H8-N1-C2-C3 -60°; N1-C2-C3-C4 0°; C3-C4-C5-N6 -180°; C5-N6-S7-H15 -180°	0.00
2	H8-N1-C2-C3 70°; N1-C2-C3-C4 4°; C3-C4-C5-N6 179°; C5-N6-S7-H15 180°	0.20
3	H8-N1-C2-C3 -68°; N1-C2-C3-C4 125°; C3-C4-C5-N6 179°; C5-N6-S7-H15 -180°	0.32
4	H8-N1-C2-C3 64°; N1-C2-C3-C4 117°; C3-C4-C5-N6 180°; C5-N6-S7-H15 180°	0.49
5	H8-N1-C2-C3 64°; N1-C2-C3-C4 125°; C3-C4-C5-N6 -180°; C5-N6-S7-H15 -179°	1.98